Conformers, computed (gas phase, atoms numbered as in the SMILES, hydrogens last, ±0.4 kJ/mol)

**C=C(CO/C=C/C(=O)O)c1ccc(C#N)cc1**

conformer: shape | relative energy (kJ/mol)
- 1: C1-C2-C3-O4 127°; C2-C3-O4-C5 178°; C3-O4-C5-C6 0°; C5-C6-C7-O8 0°; C6-C7-O9-H24 180° | 0.0
- 2: C1-C2-C3-O4 140°; C2-C3-O4-C5 -71°; C3-O4-C5-C6 -1°; C5-C6-C7-O8 0°; C6-C7-O9-H24 -180° | 0.5
- 3: C1-C2-C3-O4 102°; C2-C3-O4-C5 -180°; C3-O4-C5-C6 0°; C5-C6-C7-O8 1°; C6-C7-O9-H24 -180° | 0.5
- 4: C1-C2-C3-O4 -140°; C2-C3-O4-C5 71°; C3-O4-C5-C6 1°; C5-C6-C7-O8 -180°; C6-C7-O9-H24 -180° | 1.4
- 5: C1-C2-C3-O4 0°; C2-C3-O4-C5 180°; C3-O4-C5-C6 1°; C5-C6-C7-O8 180°; C6-C7-O9-H24 180° | 3.3

**CCO[C@@H]1c2nnsc2OC[C@@H](O)[C@@]1(O)Br**

- 1: C1-C2-O3-C4 -180°; C2-O3-C4-C5 -98°; C11-C12-O13-H26 -173°; C12-C14-O15-H27 -170°; hydrogen bond O15-H···O3 2.04 Å | 0.0
- 2: C1-C2-O3-C4 -62°; C2-O3-C4-C5 -61°; C11-C12-O13-H26 166°; C12-C14-O15-H27 -93°; hydrogen bond O13-H···O15 2.17 Å; hydrogen bond O15-H···O3 2.03 Å | 4.5
- 3: C1-C2-O3-C4 -180°; C2-O3-C4-C5 -70°; C11-C12-O13-H26 169°; C12-C14-O15-H27 -179°; hydrogen bond O13-H···O15 2.15 Å | 5.8
- 4: C1-C2-O3-C4 100°; C2-O3-C4-C5 -66°; C11-C12-O13-H26 166°; C12-C14-O15-H27 -92°; hydrogen bond O13-H···O15 2.17 Å; hydrogen bond O15-H···O3 2.03 Å | 6.4
- 5: C1-C2-O3-C4 71°; C2-O3-C4-C5 -115°; C11-C12-O13-H26 -172°; C12-C14-O15-H27 -170°; hydrogen bond O15-H···O3 2.08 Å | 7.4

**CCO[C@@H]1c2nnsc2OC[C@@H](O)[C@]1(O)Br**

- 1: C1-C2-O3-C4 179°; C2-O3-C4-C5 -77°; C11-C12-O13-H26 -174°; C12-C14-O15-H27 -42°; hydrogen bond O15-H···O13 2.27 Å | 0.0
- 2: C1-C2-O3-C4 75°; C2-O3-C4-C5 -112°; C11-C12-O13-H26 -162°; C12-C14-O15-H27 -30°; hydrogen bond O15-H···O13 2.04 Å | 2.9
- 3: C1-C2-O3-C4 176°; C2-O3-C4-C5 -78°; C11-C12-O13-H26 -178°; C12-C14-O15-H27 164°; hydrogen bond O15-H···O3 2.04 Å | 3.1
- 4: C1-C2-O3-C4 105°; C2-O3-C4-C5 -70°; C11-C12-O13-H26 -164°; C12-C14-O15-H27 -31°; hydrogen bond O15-H···O13 2.06 Å | 4.7
- 5: C1-C2-O3-C4 -83°; C2-O3-C4-C5 -83°; C11-C12-O13-H26 38°; C12-C14-O15-H27 -48° | 12.1

**CCO[C@@H]1c2nnsc2OC[C@H](O)[C@@]1(O)Br**

- 1: C1-C2-O3-C4 177°; C2-O3-C4-C5 -74°; C11-C12-O13-H26 -74°; C12-C14-O15-H27 -33°; hydrogen bond O13-H···O3 1.98 Å; hydrogen bond O15-H···O13 2.13 Å | 0.0
- 2: C1-C2-O3-C4 179°; C2-O3-C4-C5 -96°; C11-C12-O13-H26 -90°; C12-C14-O15-H27 -173°; hydrogen bond O13-H···O15 2.20 Å; hydrogen bond O15-H···O3 2.06 Å | 10.8
- 3: C1-C2-O3-C4 -82°; C2-O3-C4-C5 -88°; C11-C12-O13-H26 -170°; C12-C14-O15-H27 -170°; hydrogen bond O15-H···O3 2.10 Å | 11.9

**O=C(C[C@@H](O)c1ccncc1)CC(F)(F)F**

- 1: O1-C2-C3-C4 0°; C2-C3-C4-O5 61°; C3-C4-O5-H20 -68°; C3-C4-C6-C7 -106°; O1-C2-C12-C13 140°; hydrogen bond O5-H···O1 2.14 Å | 0.0
- 2: O1-C2-C3-C4 -8°; C2-C3-C4-O5 62°; C3-C4-O5-H20 -64°; C3-C4-C6-C7 75°; O1-C2-C12-C13 97°; hydrogen bond O5-H···O1 2.10 Å | 0.2
- 3: O1-C2-C3-C4 -4°; C2-C3-C4-O5 62°; C3-C4-O5-H20 -66°; C3-C4-C6-C7 73°; O1-C2-C12-C13 1°; hydrogen bond O5-H···O1 2.12 Å | 2.5
- 4: O1-C2-C3-C4 28°; C2-C3-C4-O5 -64°; C3-C4-O5-H20 53°; C3-C4-C6-C7 -121°; O1-C2-C12-C13 123°; hydrogen bond O5-H···O1 2.01 Å | 4.7
- 5: O1-C2-C3-C4 26°; C2-C3-C4-O5 -64°; C3-C4-O5-H20 55°; C3-C4-C6-C7 58°; O1-C2-C12-C13 -106°; hydrogen bond O5-H···O1 2.03 Å | 5.1

**CN(C)c1c(CS[C@@H]2CCOCCO2)[nH]c2c1O[C@@H](N)C[C@H]2Br**

- 1: C1-N2-C4-C5 112°; C4-C5-C6-S7 136°; C5-C6-S7-C8 -55°; C6-S7-C8-C9 -153°; O18-C19-N20-H43 -57° | 0.0
- 2: C1-N2-C4-C5 112°; C4-C5-C6-S7 141°; C5-C6-S7-C8 -77°; C6-S7-C8-C9 63°; O18-C19-N20-H43 -57° | 13.5
- 3: C1-N2-C4-C5 133°; C4-C5-C6-S7 96°; C5-C6-S7-C8 52°; C6-S7-C8-C9 177°; O18-C19-N20-H43 126°; hydrogen bond N15-H···O14 2.18 Å | 13.5
- 4: C1-N2-C4-C5 106°; C4-C5-C6-S7 139°; C5-C6-S7-C8 -76°; C6-S7-C8-C9 70°; O18-C19-N20-H43 72° | 20.6